## Geometry (calculated, gas phase, Å, at the energy minimum)

22
C9H9ClN2O
C 0.23 0.02 0.38
O -2.88 1.92 2.93
H 2.33 -1.32 -3.64
C -1.64 -0.17 2.18
N 1.38 -1.01 -3.54
H 0.53 0.00 2.50
H -2.22 -0.59 1.37
C 1.30 -0.84 0.15
H -0.58 0.64 -2.87
N -0.72 1.67 2.01
C -0.22 0.32 1.77
H -1.27 1.23 -0.58
H 1.83 -1.26 0.99
C -0.05 0.23 -2.02
H 1.13 -0.35 -4.25
H -0.27 2.57 1.96
C 1.03 -0.64 -2.24
Cl -1.74 -1.25 3.57
C 1.70 -1.17 -1.14
C -0.44 0.55 -0.73
H 2.53 -1.84 -1.29
C -1.95 1.31 2.48
SMILES: Nc1ccc([C@H]2NC(=O)[C@@H]2Cl)cc1

15
C3H6N2O4
N 0.76 0.55 0.22
H 2.15 0.06 1.50
C 0.94 1.97 0.25
H -1.38 -3.09 -0.31
N 1.86 -0.24 0.58
O 2.01 2.41 0.57
O -0.10 2.70 -0.10
H 2.62 -0.00 -0.04
O -0.36 -1.38 -0.07
H -1.83 -1.81 -1.47
C -0.42 -0.06 -0.13
H -2.39 -1.72 0.21
C -1.58 -2.04 -0.44
H -0.85 2.09 -0.32
O -1.42 0.56 -0.46
SMILES: COC(=O)N(N)C(=O)O

25
C6H16N2Si
C 2.36 0.65 -1.49
H -0.57 2.08 -1.59
N -3.22 -0.56 -0.05
H -2.70 -2.11 1.22
H -2.85 -0.05 -0.85
C -0.16 2.15 -0.59
H 0.86 -1.93 1.44
H -2.15 -2.28 -0.46
H -0.99 2.16 0.12
H 2.96 1.57 -1.47
H -0.13 -2.96 0.30
H 0.89 0.76 2.24
C -2.28 -1.57 0.37
C 1.68 0.87 1.50
H -0.39 -1.17 -1.30
N -0.99 -1.03 0.79
C 0.11 -1.97 0.66
H 1.96 0.55 -2.50
H 3.03 -0.19 -1.30
H 2.43 0.10 1.70
H 0.36 3.11 -0.51
Si 0.99 0.72 -0.23
H -3.34 0.12 0.69
C -0.02 -0.85 -0.32
H 2.15 1.84 1.64
SMILES: C[Si](C)(C)[C@H]1C[N@]1CN

25
C6H16N2Si
H -0.07 2.40 -2.82
C 1.00 1.40 1.18
Si 0.43 -0.35 0.87
N -0.27 -0.10 -2.07
H -1.47 0.99 -0.70
H 1.72 -1.40 2.71
N -0.39 2.31 -1.87
C 1.65 -1.54 1.63
H 1.36 -2.57 1.44
H -1.72 -1.37 -1.06
H 1.94 1.61 0.66
H -1.61 -1.62 1.53
C -1.24 -0.60 1.69
H -1.95 1.06 -2.39
H -2.00 0.09 1.32
H 1.18 1.55 2.25
H 0.43 2.32 -1.29
C -1.09 1.06 -1.72
H -1.14 -0.44 2.76
H 1.36 -1.20 -1.29
C 0.42 -0.79 -0.96
C -0.79 -1.38 -1.62
H 0.26 2.14 0.87
H -0.68 -2.20 -2.32
H 2.65 -1.39 1.21
SMILES: C[Si](C)(C)[C@H]1C[N@@]1CN

34
C12H10F3N5O3S
C 1.32 0.15 4.01
H 4.05 1.50 -0.02
C -1.04 -0.87 1.39
F -3.51 0.55 -0.76
C -0.83 -1.07 3.87
H -1.73 -1.63 4.08
H 2.51 0.39 -1.36
H 0.68 2.18 -4.19
C -0.39 -0.65 2.64
O -1.11 0.76 -2.17
N 1.44 0.58 1.58
C 2.99 1.73 0.12
S 0.25 -0.62 5.10
H 2.91 2.81 0.16
N 0.41 -0.13 -3.52
H 0.95 0.49 0.70
H -2.30 -3.23 -0.62
N 2.12 1.21 -0.93
H -1.18 -2.98 -1.80
O 3.35 1.44 2.47
C -0.15 0.95 -3.09
C 2.63 1.23 1.52
C 0.85 0.07 2.73
H 2.22 0.63 4.35
N -2.08 -2.68 -1.44
C -3.44 -0.71 -1.18
C -2.01 -1.27 -1.07
C -1.10 -0.59 -2.06
H 1.99 1.90 -1.65
N -0.24 -1.16 -2.82
O 0.08 2.20 -3.43
F -4.27 -1.44 -0.44
C -1.49 -1.02 0.28
F -3.86 -0.74 -2.44
SMILES: NCC(=O)Nc1cscc1C#C[C@](N)(c1nnc(O)o1)C(F)(F)F

27
C10H15BrSi
H -1.85 -0.15 -2.61
H -3.31 -0.11 1.41
H -4.73 -0.02 -1.42
H 3.09 1.32 0.64
C 0.97 1.55 0.69
C -4.04 -0.80 -1.12
H 2.27 0.74 -0.80
C -1.34 0.68 1.11
H 0.24 0.89 -1.87
H -3.88 -1.45 -1.98
H -4.51 -1.38 -0.33
C 2.20 -0.65 0.87
H 2.12 -0.61 1.96
H 3.82 -1.71 -1.07
C -0.32 0.96 0.21
H -1.20 0.91 2.16
Si 3.73 -1.61 0.40
C -2.74 -0.20 -0.66
H 0.93 1.68 1.77
C -1.71 0.08 -1.56
C -2.53 0.10 0.69
H 4.94 -0.90 0.88
C -0.53 0.66 -1.14
Br 1.15 3.40 0.02
H 3.71 -2.96 0.98
C 2.21 0.77 0.29
H 1.32 -1.19 0.51
SMILES: Cc1ccc([C@H](Br)CC[SiH3])cc1